Reaction thermochemistry, calculated (gas phase, 298.15 K, machine-learned potential, ±3 kJ/mol):

reaction: ΔH (kJ/mol), ΔG (kJ/mol)
NC(=O)c1nc(N)c[nH]1 + O[N+](=O)[O-] = NC(=O)c1nc(N)c([N+](=O)[O-])[nH]1 + O: -137.3, -129.5
NC(=O)c1nc(N)c[nH]1 + ClCl = NC(=O)c1nc(N)c(Cl)[nH]1 + Cl: -109.8, -108.2
NC(=O)c1nc(N)c[nH]1 + O = N + Nc1c[nH]c(C(=O)O)n1: 18.7, 20.7
NC(=O)c1nc(N)c[nH]1 + C = Cc1nc(N)c[nH]1 + NC=O: 54.7, 41.4
NC(=O)c1nc([N+](=O)[O-])c[nH]1 + 3 [H][H] = NC(=O)c1nc(N)c[nH]1 + 2 O: -469.1, -456.7
NC(=O)c1nc([N+](=O)[O-])c[nH]1 + O = N + O=C(O)c1nc([N+](=O)[O-])c[nH]1: 26.6, 27.7
NC(=O)c1nc([N+](=O)[O-])c[nH]1 + ClCl = NC(=O)c1nc([N+](=O)[O-])c(Cl)[nH]1 + Cl: -93.9, -91.9
NC(=O)c1nc([N+](=O)[O-])c[nH]1 + C = Cc1nc([N+](=O)[O-])c[nH]1 + NC=O: 46.5, 33.0
NC(=O)c1nc([N+](=O)[O-])c[nH]1 + O[N+](=O)[O-] = NC(=O)c1nc([N+](=O)[O-])c([N+](=O)[O-])[nH]1 + O: -66.2, -61.0
NCc1c[nH]c(Br)n1 + Cl = NCc1c[nH]c(Cl)n1 + Br: 3.2, 3.2
NCc1c[nH]c(Br)n1 + O[N+](=O)[O-] = NCc1nc(Br)[nH]c1[N+](=O)[O-] + O: -114.3, -108.4
NCc1c[nH]c(Br)n1 + C = CN + Cc1c[nH]c(Br)n1: 18.3, 10.1
NCc1c[nH]c(Br)n1 + ClCl = NCc1nc(Br)[nH]c1Cl + Cl: -108.3, -106.7
NCc1c[nH]c(Br)n1 + ClCl = NC(Cl)c1c[nH]c(Br)n1 + Cl: -142.3, -138.7
NCc1c[nH]c(C(=O)O)n1 + C = CN + Cc1c[nH]c(C(=O)O)n1: 17.0, 8.2
NCc1c[nH]c(C(=O)O)n1 + ClCl = NC(Cl)c1c[nH]c(C(=O)O)n1 + Cl: -139.5, -136.3
NCc1c[nH]c(C(=O)O)n1 + CO = COC(=O)c1nc(CN)c[nH]1 + O: -12.5, -8.8
NCc1c[nH]c(C(=O)O)n1 + O[N+](=O)[O-] = NCc1nc(C(=O)O)[nH]c1[N+](=O)[O-] + O: -104.2, -98.8
NCc1c[nH]c(C(=O)O)n1 = NCc1c[nH]cn1 + O=C=O: -7.4, -53.3
NCc1c[nH]c(C(=O)O)n1 + ClCl = NCc1nc(C(=O)O)[nH]c1Cl + Cl: -105.9, -104.7
NCc1c[nH]c(C(=O)O)n1 + C = Cc1nc(CN)c[nH]1 + O=CO: 40.1, 27.2
NCc1c[nH]c(C(=O)O)n1 + CN = CNC(=O)c1nc(CN)c[nH]1 + O: -44.0, -43.0